Computed reaction energies (gas phase, 298.15 K, machine-learned potential, ±2 kJ/mol):

reaction	type	heat of reaction (kJ/mol)	ΔG (kJ/mol)
N#CC#[N+][O-] + C ⇌ C#[N+][O-] + CC#N	exchange of groups with methane	-18.4	-26.4
N#CC#[N+][O-] + C ⇌ C#N + CC#[N+][O-]	exchange of groups with methane	-4.4	-7.7
N#CC#[N+][O-] + O ⇌ NC(=O)C#[N+][O-]	addition of water to the C≡N bond	-87.9	-46.2
N#CCC#[N+][O-] + C ⇌ C#N + CCC#[N+][O-]	exchange of groups with methane	4.1	3.6
N#CCC#[N+][O-] + O ⇌ NC(=O)CC#[N+][O-]	addition of water to the C≡N bond	-99.0	-51.3
N#CCC#[N+][O-] + C ⇌ CC#N + CC#[N+][O-]	exchange of groups with methane	-30.8	-31.2
N#CCC#[N+][O-] + ClCl ⇌ N#CC(Cl)C#[N+][O-] + Cl	chlorination of a saturated carbon	-80.0	-76.7
O=C(O)CC#[N+][O-] + CN ⇌ CNC(=O)CC#[N+][O-] + O	condensation of the acid with methylamine	-41.6	-38.8
O=C(O)CC#[N+][O-] + C ⇌ C#[N+][O-] + CCC(=O)O	exchange of groups with methane	5.2	-2.3
O=C(O)CC#[N+][O-] + ClCl ⇌ O=C(O)C(Cl)C#[N+][O-] + Cl	chlorination of a saturated carbon	-87.0	-84.0
O=C(O)CC#[N+][O-] + CO ⇌ COC(=O)CC#[N+][O-] + O	esterification with methanol	-24.4	-19.3
O=C(O)CC#[N+][O-] + C ⇌ CCC#[N+][O-] + O=CO	exchange of groups with methane	18.1	10.5
O=C(O)CC#[N+][O-] ⇌ CC#[N+][O-] + O=C=O	loss of carbon dioxide	-52.1	-92.4
O=[N+]([O-])C#[N+][O-] + 3 [H][H] ⇌ NC#[N+][O-] + 2 O	reduction of the nitro group with hydrogen	-527.2	-512.6
[O-][N+]#CBr + Cl ⇌ [O-][N+]#CCl + Br	exchange of bromine for chlorine	15.2	15.3
[O-][N+]#CC(F)(F)F + C ⇌ C#[N+][O-] + CC(F)(F)F	exchange of groups with methane	-46.4	-51.3
[O-][N+]#CC(F)(F)F + C ⇌ CC#[N+][O-] + FC(F)F	exchange of groups with methane	-31.7	-36.2
[O-][N+]#CC(F)F + ClCl ⇌ [O-][N+]#CC(F)(F)Cl + Cl	chlorination of a saturated carbon	-109.2	-105.8
[O-][N+]#CC(F)F + C ⇌ CC#[N+][O-] + FCF	exchange of groups with methane	-14.0	-18.6
[O-][N+]#CC(F)F + C ⇌ C#[N+][O-] + CC(F)F	exchange of groups with methane	-25.6	-32.9
[O-][N+]#CC1CCC1 + [H][H] ⇌ CCC(C)C#[N+][O-]	opening of the four-membered ring with hydrogen	-148.4	-118.1
[O-][N+]#CC1CCC1 + [H][H] ⇌ CCCCC#[N+][O-]	opening of the four-membered ring with hydrogen	-142.5	-112.7
[O-][N+]#CC1CCC1 + C ⇌ C#[N+][O-] + CC1CCC1	exchange of groups with methane	31.6	24.9
[O-][N+]#CC1CCC1 + ClCl ⇌ [O-][N+]#CC1CCC1Cl + Cl	chlorination of a saturated carbon	-128.2	-125.6
[O-][N+]#CC1CCC1 + ClCl ⇌ [O-][N+]#CC1CC(Cl)C1 + Cl	chlorination of a saturated carbon	-126.9	-124.1
[O-][N+]#CCCO + C ⇌ CC#[N+][O-] + CCO	exchange of groups with methane	8.9	3.1
[O-][N+]#CCCO + C ⇌ CCC#[N+][O-] + CO	exchange of groups with methane	22.7	14.0
[O-][N+]#CCCO + ClCl ⇌ [O-][N+]#CCC(O)Cl + Cl	chlorination of a saturated carbon	-134.1	-130.7
[O-][N+]#CCCO + ClCl ⇌ [O-][N+]#CC(Cl)CO + Cl	chlorination of a saturated carbon	-107.6	-104.5
[O-][N+]#CCCO ⇌ O=CCC#[N+][O-] + [H][H]	loss of hydrogen from the alcohol	85.6	47.2
[O-][N+]#CCCO ⇌ C=CC#[N+][O-] + O	loss of water	30.5	-14.4